Conformers (calculated, isolated molecules, atoms numbered as in the SMILES, hydrogens last, from a machine-learned potential, ±0.1 kcal/mol):

CC(=O)N[C@]12O[C@](S)(/C=N\O)C[C@H]1N[C@H](/N=C\c1cscn1)S2:

conformer: shape, relative energy (kcal/mol)
- 1: C1-C2-N4-C5 -172°; C2-N4-C5-O6 58°; O6-C7-S8-H28 -169°; O6-C7-C9-N10 -178°; C9-N10-O11-H30 -180°, 0.00
- 2: C1-C2-N4-C5 -173°; C2-N4-C5-O6 58°; O6-C7-S8-H28 -68°; O6-C7-C9-N10 -173°; C9-N10-O11-H30 -179°, 0.89
- 3: C1-C2-N4-C5 166°; C2-N4-C5-O6 179°; O6-C7-S8-H28 -178°; O6-C7-C9-N10 -171°; C9-N10-O11-H30 180°, 1.80
- 4: C1-C2-N4-C5 -179°; C2-N4-C5-O6 65°; O6-C7-S8-H28 -61°; O6-C7-C9-N10 41°; C9-N10-O11-H30 -22°; hydrogen bond O11-H···O6 1.80 Å, 1.82
- 5: C1-C2-N4-C5 174°; C2-N4-C5-O6 167°; O6-C7-S8-H28 -81°; O6-C7-C9-N10 36°; C9-N10-O11-H30 -8°; hydrogen bond O11-H···O6 1.81 Å, 4.02

CC(=O)N[C@]12O[C@H]1[C@H](C(C)(C)C)[C@H](F)[C@]2(NC(C)=O)C(F)F:

- 1: C1-C2-N4-C5 -174°; C2-N4-C5-O6 -71°; C7-C8-C9-C10 -58°; C13-C15-N16-C17 -62°; C15-N16-C17-C18 -173°; hydrogen bond N16-H···O3 1.99 Å, 0.00
- 2: C1-C2-N4-C5 -179°; C2-N4-C5-O6 119°; C7-C8-C9-C10 -174°; C13-C15-N16-C17 157°; C15-N16-C17-C18 175°; hydrogen bond N4-H···O19 2.22 Å, 0.73
- 3: C1-C2-N4-C5 171°; C2-N4-C5-O6 129°; C7-C8-C9-C10 51°; C13-C15-N16-C17 145°; C15-N16-C17-C18 171°; hydrogen bond N4-H···O19 1.96 Å, 0.89
- 4: C1-C2-N4-C5 167°; C2-N4-C5-O6 107°; C7-C8-C9-C10 -174°; C13-C15-N16-C17 -66°; C15-N16-C17-C18 174°; hydrogen bond N16-H···O6 2.08 Å, 2.08

CC(=O)N[C@@]1(C(F)F)[C@H](F)[C@H](C(C)(C)C)[C@@H]2O[C@@]21NC(C)=O:

- 1: C1-C2-N4-C5 180°; C2-N4-C5-C6 -54°; N4-C5-C6-F7 -37°; C9-C11-C12-C13 -75°; O17-C18-N19-C20 134°; hydrogen bond N4-H···O22 1.92 Å, 0.00
- 2: C1-C2-N4-C5 177°; C2-N4-C5-C6 -53°; N4-C5-C6-F7 -153°; C9-C11-C12-C13 166°; O17-C18-N19-C20 133°; hydrogen bond N4-H···O22 1.93 Å, 0.05
- 3: C1-C2-N4-C5 -180°; C2-N4-C5-C6 150°; N4-C5-C6-F7 66°; C9-C11-C12-C13 165°; O17-C18-N19-C20 -56°; hydrogen bond N19-H···O3 2.30 Å, 3.55
- 4: C1-C2-N4-C5 178°; C2-N4-C5-C6 159°; N4-C5-C6-F7 58°; C9-C11-C12-C13 -76°; O17-C18-N19-C20 -43°, 4.37

CC(=O)N[C@]12OCC[C@H]1CCS2:

- 1: C1-C2-N4-C5 -174°; C2-N4-C5-O6 58°, 0.00
- 2: C1-C2-N4-C5 169°; C2-N4-C5-O6 178°, 1.31
- 3: C1-C2-N4-C5 -3°; C2-N4-C5-O6 51°, 2.58
- 4: C1-C2-N4-C5 8°; C2-N4-C5-O6 55°, 3.25
- 5: C1-C2-N4-C5 16°; C2-N4-C5-O6 -61°, 3.87

CC(=O)N[C@]12OCCC[C@]1([C@H](C)c1nnco1)CNCS2:

- 1: C1-C2-N4-C5 -1°; C2-N4-C5-O6 -54°; C9-C10-C11-C12 84°; C10-C11-C13-N14 -80°; N4 on C5 axial; S21 on C5 equatorial; C11 on C10 axial; C18 on C10 equatorial; N4 on C5 axial; O6 on C5 equatorial; C9 on C10 equatorial; C11 on C10 axial, 0.00
- 2: C1-C2-N4-C5 5°; C2-N4-C5-O6 -58°; C9-C10-C11-C12 -75°; C10-C11-C13-N14 -109°; N4 on C5 axial; S21 on C5 equatorial; C11 on C10 axial; C18 on C10 equatorial; N4 on C5 axial; O6 on C5 equatorial; C9 on C10 equatorial; C11 on C10 axial, 0.55
- 3: C1-C2-N4-C5 -171°; C2-N4-C5-O6 73°; C9-C10-C11-C12 -72°; C10-C11-C13-N14 85°; N4 on C5 axial; S21 on C5 equatorial; C11 on C10 axial; C18 on C10 equatorial; N4 on C5 axial; O6 on C5 equatorial; C9 on C10 equatorial; C11 on C10 axial; hydrogen bond N19-H···N14 2.18 Å, 2.27
- 4: C1-C2-N4-C5 -180°; C2-N4-C5-O6 -52°; C9-C10-C11-C12 59°; C10-C11-C13-N14 52°; N4 on C5 axial; S21 on C5 equatorial; C11 on C10 axial; C18 on C10 equatorial; N4 on C5 axial; O6 on C5 equatorial; C9 on C10 equatorial; C11 on C10 axial, 4.15

CC(=O)N[C@]12OCCC[C@]1([C@@H](C)c1nnco1)CNCS2:

- 1: C1-C2-N4-C5 -3°; C2-N4-C5-O6 -53°; C9-C10-C11-C12 -46°; C10-C11-C13-N14 -91°; N4 on C5 axial; S21 on C5 equatorial; C11 on C10 axial; C18 on C10 equatorial; N4 on C5 axial; O6 on C5 equatorial; C9 on C10 equatorial; C11 on C10 axial, 0.00
- 2: C1-C2-N4-C5 23°; C2-N4-C5-O6 -60°; C9-C10-C11-C12 -159°; C10-C11-C13-N14 -64°; N4 on C5 axial; S21 on C5 equatorial; C11 on C10 axial; C18 on C10 equatorial; N4 on C5 axial; O6 on C5 equatorial; C9 on C10 equatorial; C11 on C10 axial, 1.13
- 3: C1-C2-N4-C5 177°; C2-N4-C5-O6 -52°; C9-C10-C11-C12 -47°; C10-C11-C13-N14 -91°; N4 on C5 axial; S21 on C5 equatorial; C11 on C10 axial; C18 on C10 equatorial; N4 on C5 axial; O6 on C5 equatorial; C9 on C10 equatorial; C11 on C10 axial, 3.06
- 4: C1-C2-N4-C5 -18°; C2-N4-C5-O6 -44°; C9-C10-C11-C12 -70°; C10-C11-C13-N14 -69°, 3.09